Computed reaction enthalpies from bond strengths (gas phase, 298.15 K, bond dissociation enthalpies in kJ/mol, machine-learned potential, ±2 kJ/mol)

O=Cc1cnn[nH]1 + C (methane) -> CC=O (acetaldehyde) + c1c[nH]nn1; broken C-C in O=Cc1cnn[nH]1 446.2, C-H in C (methane) 438.0; formed C-C in CC=O (acetaldehyde) 353.0, C-H in c1c[nH]nn1 508.0; ΔH 884.2 - 861.0 = 23.2 kJ/mol

O=Cc1cnsn1 + ClCl (chlorine) -> O=Cc1nsnc1Cl + Cl (hydrogen chloride); broken C-H in O=Cc1cnsn1 479.7, Cl-Cl in ClCl (chlorine) 242.0; formed C-Cl in O=Cc1nsnc1Cl 394.7, H-Cl in Cl (hydrogen chloride) 431.1; ΔH 721.7 - 825.8 = -104.1 kJ/mol

O=Cc1ncc(F)[nH]1 + F (hydrogen fluoride) -> FF (fluorine) + O=Cc1ncc[nH]1; broken F-C in O=Cc1ncc(F)[nH]1 534.7, F-H in F (hydrogen fluoride) 570.3; formed F-F in FF (fluorine) 160.4, C-H in O=Cc1ncc[nH]1 503.6; ΔH 1105.0 - 664.0 = 441.0 kJ/mol

O=Cc1ncon1 + OO (hydrogen peroxide) -> Oc1ncon1 + O=CO (formic acid); broken C-C in O=Cc1ncon1 417.9, O-O in OO (hydrogen peroxide) 209.5; formed C-O in Oc1ncon1 503.9, C-O in O=CO (formic acid) 456.8; ΔH 627.4 - 960.7 = -333.3 kJ/mol